**Bonds broken and formed, calculated (gas phase, 298.15 K, bond dissociation enthalpies in kJ/mol, from a machine-learned potential, ±2 kJ/mol)**

Cn1cccc1CCO + ClCl (chlorine) -> Cn1cccc1Cl + OCCCl; broken C-C in Cn1cccc1CCO 468.8, Cl-Cl in ClCl (chlorine) 242.0; formed C-Cl in Cn1cccc1Cl 427.7, C-Cl in OCCCl 360.0; ΔH 710.8 - 787.7 = -76.9 kJ/mol